Conformers, calculated (isolated molecules, atoms numbered as in the SMILES, hydrogens last, ±0.1 kcal/mol):

COC(=O)[C@@H]1CCOC1:

conformer: shape | ΔE (kcal/mol)
1: C1-O2-C3-O4 0°; O2-C3-C5-C6 -170° | 0.00
2: C1-O2-C3-O4 1°; O2-C3-C5-C6 -179° | 0.43
3: C1-O2-C3-O4 0°; O2-C3-C5-C6 -128° | 0.70
4: C1-O2-C3-O4 0°; O2-C3-C5-C6 -179° | 0.78
5: C1-O2-C3-O4 -1°; O2-C3-C5-C6 -92° | 0.92

COC(=O)[C@@H]1CO[C@@H](C)C1:

1: C1-O2-C3-O4 -1°; O2-C3-C5-C6 -77° | 0.00
2: C1-O2-C3-O4 -1°; O2-C3-C5-C6 -97° | 0.14
3: C1-O2-C3-O4 1°; O2-C3-C5-C6 -130° | 0.39
4: C1-O2-C3-O4 1°; O2-C3-C5-C6 -143° | 0.45

COC(=O)[C@@H]1CO[C@H](C)C1:

1: C1-O2-C3-O4 -1°; O2-C3-C5-C6 -74° | 0.00
2: C1-O2-C3-O4 0°; O2-C3-C5-C6 -178° | 0.36
3: C1-O2-C3-O4 1°; O2-C3-C5-C6 -171° | 0.38
4: C1-O2-C3-O4 1°; O2-C3-C5-C6 67° | 1.26

COC(=O)[C@@H]1CO[C@@H](C=O)C1:

1: C1-O2-C3-O4 -1°; O2-C3-C5-C6 -70°; O7-C8-C9-O10 143° | 0.00
2: C1-O2-C3-O4 0°; O2-C3-C5-C6 -179°; O7-C8-C9-O10 -154° | 0.96
3: C1-O2-C3-O4 0°; O2-C3-C5-C6 61°; O7-C8-C9-O10 154° | 1.06
4: C1-O2-C3-O4 -1°; O2-C3-C5-C6 -75°; O7-C8-C9-O10 16° | 1.24

COC(=O)[C@@H]1CO[C@H](C=O)C1:

1: C1-O2-C3-O4 -1°; O2-C3-C5-C6 -79°; O7-C8-C9-O10 175° | 0.00
2: C1-O2-C3-O4 3°; O2-C3-C5-C6 -172°; O7-C8-C9-O10 -158° | 0.27
3: C1-O2-C3-O4 0°; O2-C3-C5-C6 -117°; O7-C8-C9-O10 146° | 0.86
4: C1-O2-C3-O4 -5°; O2-C3-C5-C6 34°; O7-C8-C9-O10 -161° | 1.06
5: C1-O2-C3-O4 -2°; O2-C3-C5-C6 -60°; O7-C8-C9-O10 -7° | 1.15

COC(=O)[C@@H]1CO[C@@H](CN)C1:

1: C1-O2-C3-O4 0°; O2-C3-C5-C6 -125°; O7-C8-C9-N10 62°; C8-C9-N10-H21 -65° | 0.00
2: C1-O2-C3-O4 0°; O2-C3-C5-C6 -95°; O7-C8-C9-N10 62°; C8-C9-N10-H21 -65° | 0.02
3: C1-O2-C3-O4 -1°; O2-C3-C5-C6 -70°; O7-C8-C9-N10 57°; C8-C9-N10-H21 175° | 0.14
4: C1-O2-C3-O4 0°; O2-C3-C5-C6 -105°; O7-C8-C9-N10 -60°; C8-C9-N10-H21 53° | 0.62
5: C1-O2-C3-O4 -1°; O2-C3-C5-C6 -68°; O7-C8-C9-N10 -59°; C8-C9-N10-H21 53° | 1.13